## Tautomeric equilibria, calculated (isolated molecules, 298.15 K, ±0.018 eV)

{"tautomer_a": "NCCc1c[nH]cn1", "tautomer_b": "NCCc1cnc[nH]1", "delta_h_a_to_b_ev": -0.071, "delta_g_a_to_b_ev": -0.045, "b_at_equilibrium": 85}
{"tautomer_a": "ON=CC1CCCC1", "tautomer_b": "O=NCC1CCCC1", "delta_h_a_to_b_ev": 0.679, "delta_g_a_to_b_ev": 0.664, "b_at_equilibrium": "<1"}
{"tautomer_a": "N#CC=C=O", "tautomer_b": "N#CC#CO", "delta_h_a_to_b_ev": 1.304, "delta_g_a_to_b_ev": 1.300, "b_at_equilibrium": "<1"}
{"tautomer_a": "NC(=O)CN=CCCO", "tautomer_b": "NC(O)=CN=CCCO", "delta_h_a_to_b_ev": 0.753, "delta_g_a_to_b_ev": 0.760, "b_at_equilibrium": "<1"}
{"tautomer_a": "NC(=O)CN=CCCO", "tautomer_b": "N=C(O)CN=CCCO", "delta_h_a_to_b_ev": 0.642, "delta_g_a_to_b_ev": 0.622, "b_at_equilibrium": "<1"}
{"tautomer_a": "CC(=O)c1cocc1O", "tautomer_b": "C=C(O)c1cocc1O", "delta_h_a_to_b_ev": 0.710, "delta_g_a_to_b_ev": 0.734, "b_at_equilibrium": "<1"}
{"tautomer_a": "CC(=O)c1cocc1O", "tautomer_b": "CC(=O)C1=COCC1=O", "delta_h_a_to_b_ev": -0.008, "delta_g_a_to_b_ev": -0.023, "b_at_equilibrium": 71}
{"tautomer_a": "CC(=O)c1cocc1O", "tautomer_b": "C=C(O)C1=COCC1=O", "delta_h_a_to_b_ev": 0.458, "delta_g_a_to_b_ev": 0.472, "b_at_equilibrium": "<1"}
{"tautomer_a": "O=C(O)c1noc(O)n1", "tautomer_b": "O=C(O)c1noc(=O)[nH]1", "delta_h_a_to_b_ev": -0.426, "delta_g_a_to_b_ev": -0.421, "b_at_equilibrium": ">99"}
{"tautomer_a": "O=C(O)c1noc(O)n1", "tautomer_b": "O=C(O)c1nc(=O)o[nH]1", "delta_h_a_to_b_ev": 0.131, "delta_g_a_to_b_ev": 0.131, "b_at_equilibrium": "<1"}
{"tautomer_a": "NCc1csc(S)n1", "tautomer_b": "NCc1csc(=S)[nH]1", "delta_h_a_to_b_ev": -0.160, "delta_g_a_to_b_ev": -0.127, "b_at_equilibrium": ">99"}